Computed tautomeric equilibria (gas phase, 298.15 K, from a machine-learned potential, ±1.5 kJ/mol)

tautomer A: tautomer B, ΔH (A to B) (kJ/mol), ΔG (A to B) (kJ/mol), B at equilibrium (%)
COC(=O)CN=C=O: COC(O)=CN=C=O, 98, 100, <1
Cc1nccn1C=O: C=C1NC=CN1C=O, 89, 88, <1
CCCC(O)CC(=O)O: CCCC(O)C=C(O)O, 101, 103, <1
CCC(=C=O)C(N)=O: CCC(=C=O)C(=N)O, 47, 49, <1